## Calculated conformers (gas phase, atoms numbered as in the SMILES, hydrogens last, machine-learned potential, ±0.4 kJ/mol)

### CO[C@@H]1CCC[C@H](C2CC2)O1

conformer: shape | energy above the lowest (kJ/mol)
- 1: C1-O2-C3-C4 -175°; C6-C7-C8-C9 86°; O2 on C3 equatorial; C8 on C7 equatorial | 0.00
- 2: C1-O2-C3-C4 -175°; C6-C7-C8-C9 -156°; O2 on C3 equatorial; C8 on C7 equatorial | 0.34
- 3: C1-O2-C3-C4 -175°; C6-C7-C8-C9 30°; O2 on C3 equatorial; C8 on C7 equatorial | 6.70
- 4: C1-O2-C3-C4 61°; C6-C7-C8-C9 158°; O2 on C3 equatorial; C8 on C7 equatorial | 10.34
- 5: C1-O2-C3-C4 60°; C6-C7-C8-C9 -156°; O2 on C3 equatorial; C8 on C7 equatorial | 10.46

### CSCCCN(C)C

- 1: C1-S2-C3-C4 -71°; S2-C3-C4-C5 -64°; C3-C4-C5-N6 -58°; C4-C5-N6-C7 166° | 0.00
- 2: C1-S2-C3-C4 -97°; S2-C3-C4-C5 63°; C3-C4-C5-N6 55°; C4-C5-N6-C7 65° | 0.85
- 3: C1-S2-C3-C4 69°; S2-C3-C4-C5 179°; C3-C4-C5-N6 -55°; C4-C5-N6-C7 -66° | 1.09
- 4: C1-S2-C3-C4 73°; S2-C3-C4-C5 180°; C3-C4-C5-N6 57°; C4-C5-N6-C7 66° | 1.58
- 5: C1-S2-C3-C4 -64°; S2-C3-C4-C5 -61°; C3-C4-C5-N6 179°; C4-C5-N6-C7 71° | 3.60

### C[C@@H](C#N)N(COCOC(F)(F)F)C(=O)c1nnsn1

- 1: C1-C2-N5-C6 -102°; C2-N5-C6-O7 -86°; N5-C6-O7-C8 157°; C6-O7-C8-O9 65°; O7-C8-O9-C10 66° | 0.00
- 2: C1-C2-N5-C6 -68°; C2-N5-C6-O7 95°; N5-C6-O7-C8 164°; C6-O7-C8-O9 64°; O7-C8-O9-C10 68° | 3.73
- 3: C1-C2-N5-C6 -76°; C2-N5-C6-O7 128°; N5-C6-O7-C8 -64°; C6-O7-C8-O9 -62°; O7-C8-O9-C10 -68° | 4.01
- 4: C1-C2-N5-C6 -72°; C2-N5-C6-O7 89°; N5-C6-O7-C8 166°; C6-O7-C8-O9 -73°; O7-C8-O9-C10 137° | 4.32
- 5: C1-C2-N5-C6 -101°; C2-N5-C6-O7 -87°; N5-C6-O7-C8 153°; C6-O7-C8-O9 74°; O7-C8-O9-C10 -122° | 8.79